Computed conformers (gas phase, atoms numbered as in the SMILES, hydrogens last, machine-learned potential, ±0.1 kcal/mol)

O=S(=O)(Nc1ccncn1)[C@]12NCC[C@H]1NCS2

conformer: shape | energy above the lowest (kcal/mol)
1: O1-S2-N4-C5 -169°; S2-N4-C5-C6 14°; O1-S2-C11-N12 174° | 0.00
2: O1-S2-N4-C5 -165°; S2-N4-C5-C6 43°; O1-S2-C11-N12 -67° | 0.01
3: O1-S2-N4-C5 -162°; S2-N4-C5-C6 0°; O1-S2-C11-N12 174° | 0.04
4: O1-S2-N4-C5 35°; S2-N4-C5-C6 -11°; O1-S2-C11-N12 -67° | 0.19
5: O1-S2-N4-C5 39°; S2-N4-C5-C6 -41°; O1-S2-C11-N12 -179° | 0.35

O=S(=O)(Nc1ccncn1)[C@]12NCC[C@@H]1NCS2

1: O1-S2-N4-C5 -172°; S2-N4-C5-C6 33°; O1-S2-C11-N12 172°; hydrogen bond N16-H···O1 2.21 Å | 0.00
2: O1-S2-N4-C5 165°; S2-N4-C5-C6 -39°; O1-S2-C11-N12 43°; hydrogen bond N16-H···O3 2.28 Å | 0.50
3: O1-S2-N4-C5 -160°; S2-N4-C5-C6 38°; O1-S2-C11-N12 67° | 2.17
4: O1-S2-N4-C5 97°; S2-N4-C5-C6 24°; O1-S2-C11-N12 -61° | 3.32

CS(=O)(=O)[C@H](Cc1ccco1)N=O

1: C1-S2-C5-C6 173°; S2-C5-C6-C7 174°; C5-C6-C7-C8 110°; S2-C5-N12-O13 -117° | 0.00
2: C1-S2-C5-C6 77°; S2-C5-C6-C7 -59°; C5-C6-C7-C8 116°; S2-C5-N12-O13 -163° | 0.04
3: C1-S2-C5-C6 62°; S2-C5-C6-C7 169°; C5-C6-C7-C8 113°; S2-C5-N12-O13 -127° | 0.07
4: C1-S2-C5-C6 62°; S2-C5-C6-C7 166°; C5-C6-C7-C8 -107°; S2-C5-N12-O13 -119° | 0.32
5: C1-S2-C5-C6 175°; S2-C5-C6-C7 169°; C5-C6-C7-C8 -109°; S2-C5-N12-O13 -114° | 0.53